# Torsional energies of C/N=C(/C)C(C)=O, calculated (gas phase, the rest relaxed at each angle, atoms numbered as in the SMILES, hydrogens last, machine-learned potential, ±0.1 kcal/mol)

| N2-C3-C5-C6 angle (degrees) | torsional energy (kcal/mol) |
| --- | --- |
| -150 | 0.5 |
| -120 | 0.3 |
| -90 | 0.0 |
| -60 | 0.7 |
| -30 | 1.7 |
| 0 | 2.7 |
| 30 | 1.7 |
| 60 | 0.7 |
| 90 | 0.0 |
| 120 | 0.3 |
| 150 | 0.5 |
| 180 | 1.3 |